## Computed bond dissociation enthalpies of C=CCS (gas phase, 298.15 K, machine-learned potential, ±0.4 kcal/mol)

bond	radicals formed	bond dissociation enthalpy (kcal/mol)
C-C	[CH]=C + [CH2]S	94.6
C-S	[CH2]C=C + [SH]	60.4
C-H	[CH]=CCS + [H]	111.4
C-H	C=[C]CS + [H]	107.6
C-H	C=C[CH]S + [H]	82.3
S-H	C=CC[S] + [H]	87.7